**Enthalpies of homolysis of CC(C)(C)c1cc(Cc2ccccc2)c(CN)o1 (computed, isolated molecules, 298.15 K, ±3 kJ/mol)**

| bond | radicals formed | enthalpy of homolysis (kJ/mol) |
| --- | --- | --- |
| C-H | CC(C)(C)c1[c]c(Cc2ccccc2)c(CN)o1 + [H] | 499 |
| C-H | CC(C)(C)c1cc(Cc2cc[c]cc2)c(CN)o1 + [H] | 473 |
| C-H | CC(C)(C)c1cc(Cc2[c]cccc2)c(CN)o1 + [H] | 471 |
| C-H | CC(C)(C)c1cc(Cc2c[c]ccc2)c(CN)o1 + [H] | 471 |
| C-C | C[C](C)C + NCc1o[c]cc1Cc1ccccc1 | 458 |
| C-C | CC(C)(C)c1cc(Cc2ccccc2)[c]o1 + [CH2]N | 440 |
| C-H | [CH2]C(C)(C)c1cc(Cc2ccccc2)c(CN)o1 + [H] | 430 |
| N-H | CC(C)(C)c1cc(Cc2ccccc2)c(C[NH])o1 + [H] | 424 |
| C-C | CC(C)(C)c1c[c]c(CN)o1 + [CH2]c1ccccc1 | 410 |
| C-C | [CH2]c1cc(C(C)(C)C)oc1CN + [c]1ccccc1 | 382 |
| C-H | CC(C)(C)c1cc([CH]c2ccccc2)c(CN)o1 + [H] | 350 |
| C-H | CC(C)(C)c1cc(Cc2ccccc2)c([CH]N)o1 + [H] | 335 |
| C-C | [CH3] + C[C](C)c1cc(Cc2ccccc2)c(CN)o1 | 303 |
| C-N | [CH2]c1oc(C(C)(C)C)cc1Cc1ccccc1 + [NH2] | 291 |